Calculated bonds broken and formed (isolated molecules, 298.15 K, bond dissociation enthalpies in kcal/mol, ±0.5 kcal/mol)

CC(C)c1ccc(C(=O)O)[nH]1 + ClCl (chlorine) → O=C(O)Cl + CC(C)c1ccc(Cl)[nH]1; broken C-C in CC(C)c1ccc(C(=O)O)[nH]1 118.2, Cl-Cl in ClCl (chlorine) 57.8; formed C-Cl in O=C(O)Cl 84.1, C-Cl in CC(C)c1ccc(Cl)[nH]1 101.7; ΔH 176.0 - 185.8 = -9.8 kcal/mol

CC(C)c1ccc(C2CC2)[nH]1 + [H][H] (hydrogen) → C1CC1 (cyclopropane) + CC(C)c1ccc[nH]1; broken C-C in CC(C)c1ccc(C2CC2)[nH]1 119.6, H-H in [H][H] (hydrogen) 104.1; formed C-H in C1CC1 (cyclopropane) 108.7, C-H in CC(C)c1ccc[nH]1 119.3; ΔH 223.7 - 228.0 = -4.3 kcal/mol